Calculated geometry and vibrations (isolated molecules, Å, at the energy minimum)

CC(C)/N=C/C=C\CC#N, C8H12N2:

Frequencies (harmonic, cm-1): 12, 52, 74, 103, 153, 191, 226, 233, 281, 321, 354, 415, 428, 493, 505, 544, 699, 734, 878, 925, 935, 950, 967, 987, 991, 1001, 1003, 1076, 1152, 1186, 1207, 1224, 1262, 1311, 1356, 1364, 1402, 1411, 1419, 1439, 1454, 1490, 1494, 1503, 1518, 1661, 1700, 2300, 2968, 3016, 3039, 3041, 3063, 3108, 3120, 3122, 3124, 3125, 3171, 3190
Zero-point energy: 487.3 kJ/mol
Entropy at 298.15 K (vibrations below 60 cm^-1 counted as 60): 442.8 J/(mol K)
Rotational constants (GHz): 2.291, 0.592, 0.519

22
CC(C)/N=C/C=C\CC#N
N -4.1561 2.4883 1.2271
H 0.3307 -1.3133 -2.4785
H 2.0912 -1.4510 0.0129
C 1.0980 0.6597 0.6591
C -3.1362 2.0778 0.8704
H 1.7652 -2.3339 -2.2939
H -0.7443 -2.4723 -0.4820
H -1.7442 0.5175 0.6804
C 0.2372 -2.5365 -0.0132
C 1.2976 -1.4002 -1.9838
N 0.4559 -0.1307 -0.1080
H -0.9483 3.3429 1.4114
H 0.6926 -3.4867 -0.2897
C -0.7032 2.3616 1.0269
H 0.1044 -2.5176 1.0675
H 2.1043 0.4051 1.0103
C -1.8354 1.5729 0.4298
H -1.7944 1.6145 -0.6598
H 1.9249 -0.5721 -2.3103
H 1.2834 2.6075 1.5837
C 0.5675 1.9454 1.1145
C 1.1093 -1.3792 -0.4749

CC(C)/N=C\C=C/CC#N, C8H12N2:

Frequencies (harmonic, cm-1): 19, 30, 54, 119, 188, 209, 227, 247, 266, 350, 357, 370, 422, 507, 530, 581, 686, 758, 821, 929, 932, 939, 944, 957, 970, 1003, 1010, 1125, 1160, 1163, 1204, 1241, 1280, 1320, 1344, 1386, 1400, 1412, 1419, 1455, 1475, 1489, 1494, 1503, 1516, 1653, 1695, 2300, 3013, 3037, 3042, 3059, 3115, 3117, 3120, 3124, 3128, 3138, 3172, 3202
Zero-point energy: 488.8 kJ/mol
Entropy at 298.15 K (vibrations below 60 cm^-1 counted as 60): 440.1 J/(mol K)
Rotational constants (GHz): 4.065, 0.451, 0.438

22
CC(C)/N=C\C=C/CC#N
C -0.5481 -1.9994 1.2537
H -0.8587 2.7635 -1.3316
N 0.5657 0.5679 -1.1392
C -1.9572 -3.9005 0.6247
H 2.0342 3.4809 -0.3050
C 0.1686 -0.5327 -0.6276
C 0.7391 1.7542 -0.3059
H -0.8083 -2.0761 2.3019
H 1.6318 2.8610 -1.9165
H 1.0011 1.4907 0.7236
H 2.7983 2.0042 -0.9087
H -0.4540 3.4700 0.2399
C -0.6329 -3.2893 0.4829
H -0.1628 0.0229 1.4638
C -0.1809 -0.8048 0.7696
C 1.8732 2.5777 -0.8930
H 0.0604 -1.3559 -1.3288
C -0.5688 2.5346 -0.3065
N -3.0044 -4.3720 0.7549
H -1.3713 1.9580 0.1529
H 0.1006 -3.9988 0.8700
H -0.4259 -3.1559 -0.5751

CC(C)/N=C\C=C\CC#N, C8H12N2:

Frequencies (harmonic, cm-1): 39, 44, 71, 138, 169, 190, 227, 255, 276, 317, 349, 357, 400, 448, 556, 651, 666, 784, 824, 890, 933, 947, 956, 970, 970, 1004, 1044, 1131, 1162, 1163, 1206, 1241, 1278, 1336, 1346, 1364, 1395, 1405, 1415, 1426, 1470, 1489, 1494, 1502, 1516, 1665, 1703, 2304, 3013, 3036, 3041, 3050, 3086, 3090, 3117, 3119, 3124, 3126, 3158, 3192
Zero-point energy: 488.3 kJ/mol
Entropy at 298.15 K (vibrations below 60 cm^-1 counted as 60): 440.2 J/(mol K)
Rotational constants (GHz): 2.307, 0.610, 0.526

22
CC(C)/N=C\C=C\CC#N
C -0.8874 -2.1623 -0.9600
H -0.7892 3.0276 0.3744
C -1.1654 -3.3713 -0.1124
N -0.5225 -3.0023 2.3975
C 1.9313 2.5811 0.0483
H -1.1525 -2.2651 -2.0064
H 2.7552 2.1644 -0.5284
H -0.4605 -0.0792 -2.4722
H -0.0750 2.5013 1.9067
H 2.2994 2.8457 1.0393
H 1.1532 0.6971 0.6822
H 1.5881 3.4847 -0.4539
H -0.0952 -0.9082 0.5206
H -1.1868 1.4378 1.0332
C -0.8114 -3.1801 1.2928
C -0.3551 -1.0166 -0.5239
C -0.3893 2.1713 0.9172
C 0.7899 1.5840 0.1532
H -2.2229 -3.6353 -0.1686
H -0.6117 -4.2315 -0.4929
C -0.1413 0.1029 -1.4463
N 0.3491 1.2540 -1.2004

CC(C)/N=C/C=C/CN, C7H14N2:

Frequencies (harmonic, cm-1): 43, 65, 92, 128, 210, 216, 224, 256, 272, 306, 340, 370, 480, 482, 537, 650, 770, 854, 871, 926, 934, 947, 966, 979, 980, 1012, 1145, 1152, 1167, 1184, 1191, 1217, 1259, 1316, 1348, 1363, 1389, 1391, 1401, 1408, 1418, 1481, 1489, 1494, 1502, 1517, 1668, 1677, 1713, 2960, 2998, 3032, 3038, 3040, 3064, 3118, 3121, 3122, 3125, 3129, 3182, 3508, 3593
Zero-point energy: 537.3 kJ/mol
Entropy at 298.15 K (vibrations below 60 cm^-1 counted as 60): 430.3 J/(mol K)
Rotational constants (GHz): 4.806, 0.505, 0.501

23
CC(C)/N=C/C=C/CN
H -4.0546 -0.5167 -0.3243
C -1.1923 -0.6131 0.1538
N 0.7045 0.8100 -0.0890
H 2.2464 2.6780 0.9950
H 0.8784 -1.2541 -0.1067
C 2.3931 1.6954 -1.5735
H 2.5394 1.1569 1.8421
H 1.8978 2.6652 -1.5402
H 3.7912 1.8367 0.7920
H -3.4629 -2.8335 -0.4118
C 2.1415 0.9453 -0.2745
H -3.2524 -2.8025 1.3122
C 0.2320 -0.3706 -0.0266
H 3.4613 1.8527 -1.7213
H 2.0023 1.1410 -2.4254
H 2.6133 -0.0459 -0.3340
C -3.1521 -2.1891 0.4138
H -1.0232 -2.6942 0.1542
N -4.0954 -1.0897 0.5079
H -3.8642 -0.4889 1.2876
C 2.7171 1.6989 0.9146
H -1.8202 0.2659 0.2246
C -1.7009 -1.8477 0.2296

CC(C)/N=C/C=C\Cc1ccccc1, C13H17N:

Frequencies (harmonic, cm-1): 15, 19, 30, 75, 111, 140, 180, 211, 222, 265, 265, 326, 354, 402, 410, 453, 489, 496, 503, 591, 628, 633, 710, 754, 765, 847, 859, 861, 922, 934, 937, 966, 976, 978, 988, 1004, 1007, 1016, 1020, 1050, 1100, 1139, 1151, 1172, 1180, 1200, 1204, 1223, 1228, 1268, 1305, 1337, 1346, 1363, 1366, 1389, 1401, 1416, 1447, 1485, 1488, 1492, 1494, 1502, 1517, 1532, 1633, 1652, 1661, 1703, 2957, 3022, 3038, 3040, 3048, 3095, 3118, 3122, 3122, 3126, 3153, 3171, 3172, 3186, 3186, 3196, 3207
Zero-point energy: 704.4 kJ/mol
Entropy at 298.15 K (vibrations below 60 cm^-1 counted as 60): 497.0 J/(mol K)
Rotational constants (GHz): 1.594, 0.249, 0.228

31
CC(C)/N=C/C=C\Cc1ccccc1
H 4.0328 -3.5756 -2.6398
H -4.8839 2.1309 1.3342
H -2.0600 0.4844 3.1739
C 2.6088 -1.9968 -2.3530
N -1.5349 1.9736 1.0039
H 4.1203 -4.1743 -0.2393
H 2.7443 -2.9138 1.3889
H -3.7898 0.8495 3.2404
C -0.8758 1.2981 0.1466
H 2.5726 -1.7390 -3.4038
C -3.8986 2.4758 1.0213
C 1.2180 1.1211 -1.1915
C 2.7082 -2.6610 0.3386
C 3.4819 -3.3699 -0.5760
C 0.9245 -0.1628 -1.9087
H -1.2784 0.3661 -0.2638
C -2.8201 1.2162 2.9050
C 3.4316 -3.0342 -1.9230
H -3.0450 0.5087 0.8889
H -3.6901 3.4280 1.5078
C 1.8290 -1.2838 -1.4462
C 1.8914 -1.6240 -0.0941
H -0.1165 -0.4555 -1.7743
H -3.9127 2.6379 -0.0554
H 1.3024 -1.0658 0.6227
C -2.8351 1.4575 1.4034
H -2.5982 2.1468 3.4262
H 0.7785 2.6673 0.1571
H 2.1850 1.5602 -1.4102
C 0.4362 1.7479 -0.3000
H 1.0736 -0.0136 -2.9797

CC(C)/N=C/C=C/Cl, C6H10ClN:

Frequencies (harmonic, cm-1): 46, 99, 100, 172, 222, 244, 259, 309, 320, 387, 483, 522, 557, 815, 841, 881, 935, 964, 969, 978, 984, 1152, 1157, 1186, 1214, 1234, 1311, 1348, 1364, 1402, 1405, 1419, 1489, 1494, 1502, 1517, 1642, 1695, 2962, 3007, 3039, 3041, 3120, 3123, 3124, 3127, 3205, 3206
Zero-point energy: 392.2 kJ/mol
Entropy at 298.15 K (vibrations below 60 cm^-1 counted as 60): 403.5 J/(mol K)
Rotational constants (GHz): 6.785, 0.483, 0.469

18
CC(C)/N=C/C=C/Cl
C -2.9130 -0.1103 2.0246
H 1.7542 1.8988 0.1401
H 1.4927 -0.5497 0.4974
Cl -4.5864 0.1776 2.2842
H -2.4105 -0.5561 2.8703
H 2.9813 0.9981 -0.7613
C -2.2925 0.1897 0.8825
C 1.1504 -0.0955 -0.4431
H 0.8310 -2.0087 -1.4016
H 2.4318 -1.3097 -1.6824
H 1.0151 -0.6512 -2.5161
C 1.9135 1.1985 -0.6784
H -0.3489 -0.5384 1.5636
H 1.5727 1.6668 -1.6008
C 1.3714 -1.0805 -1.5805
N -0.2705 0.2113 -0.3673
C -0.8716 -0.0780 0.7164
H -2.8207 0.6370 0.0523